## Bonds broken and formed, computed (gas phase, 298.15 K, bond dissociation enthalpies in kJ/mol, machine-learned potential, ±2 kJ/mol)

Cc1ccc(C=CC=CBr)cc1 + CCl → C + ClCc1ccc(C=CC=CBr)cc1
Broken: H-C in Cc1ccc(C=CC=CBr)cc1 365, C-Cl in CCl 350
Formed: H-C in C 438, C-Cl in ClCc1ccc(C=CC=CBr)cc1 290
ΔH = 715 - 728 = -13 kJ/mol

Cc1ccc(C=CC=CC=O)cc1 + ClCl → Cc1ccc(C=CC=CCl)cc1 + O=CCl
Broken: C-C in Cc1ccc(C=CC=CC=O)cc1 417, Cl-Cl in ClCl 242
Formed: C-Cl in Cc1ccc(C=CC=CCl)cc1 403, C-Cl in O=CCl 347
ΔH = 659 - 750 = -91 kJ/mol